## Conformers (computed, isolated molecules, atoms numbered as in the SMILES, hydrogens last, ±0.4 kJ/mol)

### O=NOC[C@@H](O)CCc1ccccc1

| conformer | shape | ΔE (kJ/mol) |
| --- | --- | --- |
| 1 | O1-N2-O3-C4 179°; N2-O3-C4-C5 -126°; O3-C4-C5-O6 60°; C4-C5-O6-H18 -61°; C4-C5-C7-C8 179° | 0.00 |
| 2 | O1-N2-O3-C4 -179°; N2-O3-C4-C5 126°; O3-C4-C5-O6 -62°; C4-C5-O6-H18 62°; C4-C5-C7-C8 179° | 2.71 |
| 3 | O1-N2-O3-C4 179°; N2-O3-C4-C5 -128°; O3-C4-C5-O6 62°; C4-C5-O6-H18 -61°; C4-C5-C7-C8 -61° | 6.74 |
| 4 | O1-N2-O3-C4 -179°; N2-O3-C4-C5 122°; O3-C4-C5-O6 -68°; C4-C5-O6-H18 69°; C4-C5-C7-C8 58° | 6.76 |
| 5 | O1-N2-O3-C4 -177°; N2-O3-C4-C5 102°; O3-C4-C5-O6 56°; C4-C5-O6-H18 -51°; C4-C5-C7-C8 67° | 7.04 |

### COC(=O)C[C@@H](CC(C)=O)C(=O)O

| conformer | shape | ΔE (kJ/mol) |
| --- | --- | --- |
| 1 | C1-O2-C3-O4 -1°; O2-C3-C5-C6 172°; C3-C5-C6-C7 -67°; C5-C6-C7-C8 -165°; C6-C7-C8-C9 -143° | 0.00 |
| 2 | C1-O2-C3-O4 0°; O2-C3-C5-C6 -166°; C3-C5-C6-C7 -67°; C5-C6-C7-C8 -69°; C6-C7-C8-C9 173° | 1.25 |
| 3 | C1-O2-C3-O4 0°; O2-C3-C5-C6 175°; C3-C5-C6-C7 176°; C5-C6-C7-C8 -71°; C6-C7-C8-C9 176° | 1.67 |
| 4 | C1-O2-C3-O4 1°; O2-C3-C5-C6 -163°; C3-C5-C6-C7 156°; C5-C6-C7-C8 -71°; C6-C7-C8-C9 -180°; hydrogen bond O13-H···O4 1.77 Å | 2.05 |
| 5 | C1-O2-C3-O4 2°; O2-C3-C5-C6 153°; C3-C5-C6-C7 163°; C5-C6-C7-C8 69°; C6-C7-C8-C9 -176° | 3.35 |

### C#Cc1nccnc1S[C@@H](Cl)/N=C(\F)c1ncc[nH]1

| conformer | shape | ΔE (kJ/mol) |
| --- | --- | --- |
| 1 | N7-C8-S9-C10 -5°; C8-S9-C10-Cl11 171°; S9-C10-N12-C13 130°; N12-C13-C15-N16 180° | 0.00 |
| 2 | N7-C8-S9-C10 -3°; C8-S9-C10-Cl11 168°; S9-C10-N12-C13 130°; N12-C13-C15-N16 179° | 0.00 |
| 3 | N7-C8-S9-C10 6°; C8-S9-C10-Cl11 78°; S9-C10-N12-C13 145°; N12-C13-C15-N16 179° | 3.90 |
| 4 | N7-C8-S9-C10 5°; C8-S9-C10-Cl11 79°; S9-C10-N12-C13 118°; N12-C13-C15-N16 178° | 4.10 |

### CP(C)c1ccc(C(=O)N[C@@]2(O)CC[C@@H]3SC[C@@H]32)c(C#N)n1

| conformer | shape | ΔE (kJ/mol) |
| --- | --- | --- |
| 1 | C1-P2-C4-C5 -35°; C6-C7-C8-O9 -15°; C7-C8-N10-C11 -178°; C8-N10-C11-O12 53°; N10-C11-O12-H32 -57°; hydrogen bond O12-H···O9 2.02 Å | 0.00 |
| 2 | C1-P2-C4-C5 41°; C6-C7-C8-O9 -15°; C7-C8-N10-C11 -180°; C8-N10-C11-O12 54°; N10-C11-O12-H32 -56°; hydrogen bond O12-H···O9 2.02 Å | 0.00 |
| 3 | C1-P2-C4-C5 -131°; C6-C7-C8-O9 -8°; C7-C8-N10-C11 -179°; C8-N10-C11-O12 54°; N10-C11-O12-H32 -57°; hydrogen bond N10-H···N21 2.28 Å; hydrogen bond O12-H···O9 2.03 Å | 0.12 |
| 4 | C1-P2-C4-C5 -124°; C6-C7-C8-O9 23°; C7-C8-N10-C11 -178°; C8-N10-C11-O12 -55°; N10-C11-O12-H32 58°; hydrogen bond O12-H···O9 2.05 Å | 3.72 |
| 5 | C1-P2-C4-C5 122°; C6-C7-C8-O9 1°; C7-C8-N10-C11 179°; C8-N10-C11-O12 -53°; N10-C11-O12-H32 60°; hydrogen bond N10-H···N21 2.24 Å; hydrogen bond O12-H···O9 2.03 Å | 18.03 |

### CP(C)c1ccc(C(=O)N[C@@]2(O)CC[C@@H]3SC[C@H]32)c(C#N)n1

| conformer | shape | ΔE (kJ/mol) |
| --- | --- | --- |
| 1 | C1-P2-C4-C5 60°; C6-C7-C8-O9 -13°; C7-C8-N10-C11 179°; C8-N10-C11-O12 57°; N10-C11-O12-H32 -59°; hydrogen bond N10-H···N21 2.30 Å; hydrogen bond O12-H···O9 2.05 Å | 0.00 |
| 2 | C1-P2-C4-C5 -68°; C6-C7-C8-O9 -19°; C7-C8-N10-C11 177°; C8-N10-C11-O12 57°; N10-C11-O12-H32 -59°; hydrogen bond O12-H···O9 2.05 Å | 0.47 |
| 3 | C1-P2-C4-C5 125°; C6-C7-C8-O9 -19°; C7-C8-N10-C11 177°; C8-N10-C11-O12 57°; N10-C11-O12-H32 -59°; hydrogen bond O12-H···O9 2.06 Å | 0.92 |
| 4 | C1-P2-C4-C5 158°; C6-C7-C8-O9 0°; C7-C8-N10-C11 178°; C8-N10-C11-O12 -56°; N10-C11-O12-H32 61°; hydrogen bond N10-H···N21 2.25 Å; hydrogen bond O12-H···O9 2.08 Å | 4.47 |

### CP(C)c1ccc(C(=O)N[C@@]2(O)CC[C@H]3SC[C@@H]32)c(C#N)n1

| conformer | shape | ΔE (kJ/mol) |
| --- | --- | --- |
| 1 | C1-P2-C4-C5 63°; C6-C7-C8-O9 -5°; C7-C8-N10-C11 -179°; C8-N10-C11-O12 59°; N10-C11-O12-H32 -61°; hydrogen bond N10-H···N21 2.26 Å; hydrogen bond O12-H···O9 2.10 Å | 0.00 |
| 2 | C1-P2-C4-C5 134°; C6-C7-C8-O9 0°; C7-C8-N10-C11 -178°; C8-N10-C11-O12 59°; N10-C11-O12-H32 -62°; hydrogen bond N10-H···N21 2.25 Å; hydrogen bond O12-H···O9 2.10 Å | 0.87 |
| 3 | C1-P2-C4-C5 -142°; C6-C7-C8-O9 0°; C7-C8-N10-C11 177°; C8-N10-C11-O12 -56°; N10-C11-O12-H32 62°; hydrogen bond N10-H···N21 2.25 Å; hydrogen bond O12-H···O9 2.09 Å | 4.80 |